## Heats of reaction (computed, isolated molecules, 298.15 K, machine-learned potential, ±0.7 kcal/mol)

reaction	type	ΔH (kcal/mol)	ΔG (kcal/mol)
CC(C)(C)CC(O)CF + methane (C) -> CC(C)(C)CCO + CCF	exchange of groups with methane	6.5	3.6
CC(=O)ON1CC(C)CC1=O + chlorine (ClCl) -> CC(=O)ON1CC(C)C(Cl)C1=O + hydrogen chloride (Cl)	chlorination of a saturated carbon	-25.4	-25.4